Vibrations, calculated (isolated molecules, harmonic)

CC(C)c1c(Cl)cc(Cc2cn[nH]c2)cc1NOB(O)O, C13H17BClN3O3:

Vibrational wavenumbers, cm⁻¹: 11, 24, 25, 29, 48, 56, 66, 75, 152, 164, 176, 190, 194, 204, 212, 234, 253, 299, 308, 314, 338, 412, 417, 430, 449, 484, 520, 530, 531, 562, 579, 596, 628, 650, 666, 686, 693, 725, 753, 760, 817, 833, 865, 868, 880, 889, 905, 914, 937, 938, 951, 975, 1014, 1015, 1027, 1050, 1066, 1069, 1104, 1145, 1155, 1160, 1177, 1191, 1236, 1247, 1251, 1288, 1299, 1318, 1358, 1364, 1389, 1396, 1405, 1412, 1428, 1428, 1458, 1467, 1484, 1487, 1490, 1502, 1505, 1506, 1520, 1530, 1608, 1617, 1661, 3032, 3038, 3042, 3085, 3089, 3107, 3114, 3121, 3133, 3197, 3220, 3242, 3262, 3554, 3690, 3781, 3898
Zero-point energy: 189.6 kcal/mol
Entropy at 298.15 K (vibrations below 60 cm^-1 counted as 60): 630.8 J/(mol K)
Rotational constants (GHz): 0.349, 0.203, 0.142

CC(C)c1c(Cl)cnc([N+](=O)[O-])c1N(C)C, C10H14ClN3O2:

Vibrational wavenumbers, cm⁻¹: 52, 70, 79, 95, 115, 149, 167, 186, 204, 209, 212, 219, 239, 260, 271, 283, 313, 327, 342, 392, 430, 435, 503, 543, 590, 614, 649, 684, 756, 792, 823, 827, 888, 934, 940, 957, 980, 998, 1084, 1102, 1125, 1145, 1159, 1179, 1191, 1227, 1236, 1269, 1277, 1326, 1369, 1400, 1404, 1414, 1423, 1435, 1449, 1456, 1480, 1488, 1494, 1497, 1505, 1509, 1521, 1524, 1548, 1576, 1597, 1619, 3005, 3010, 3041, 3044, 3080, 3085, 3099, 3110, 3114, 3128, 3132, 3140, 3146, 3200
Zero-point energy: 149.9 kcal/mol
Entropy at 298.15 K (vibrations below 60 cm^-1 counted as 60): 535.9 J/(mol K)
Rotational constants (GHz): 0.751, 0.376, 0.286

CC(C)c1c(F)cc([C@H](O)[C@H]2CC[C@H]3CCCC[C@H]3C2)cc1NN, C20H31FN2O:

Vibrational wavenumbers, cm⁻¹: 14, 24, 40, 48, 69, 75, 100, 110, 132, 146, 173, 183, 191, 194, 210, 221, 236, 244, 249, 262, 273, 273, 322, 327, 339, 363, 378, 393, 411, 425, 441, 459, 470, 474, 488, 533, 559, 585, 614, 618, 634, 670, 688, 724, 741, 766, 772, 818, 829, 857, 860, 882, 895, 901, 907, 910, 932, 934, 951, 964, 975, 986, 999, 1004, 1013, 1020, 1059, 1061, 1086, 1088, 1096, 1109, 1116, 1129, 1145, 1148, 1151, 1162, 1171, 1180, 1194, 1198, 1226, 1236, 1248, 1260, 1266, 1283, 1292, 1301, 1308, 1316, 1321, 1329, 1342, 1346, 1352, 1364, 1366, 1372, 1379, 1382, 1386, 1392, 1402, 1402, 1407, 1410, 1415, 1422, 1424, 1476, 1480, 1484, 1488, 1490, 1493, 1495, 1498, 1506, 1507, 1510, 1511, 1522, 1548, 1631, 1668, 1686, 2988, 2990, 2997, 3013, 3014, 3016, 3017, 3020, 3028, 3029, 3036, 3041, 3041, 3060, 3060, 3062, 3064, 3068, 3072, 3080, 3099, 3106, 3112, 3131, 3143, 3205, 3206, 3472, 3563, 3594, 3830
Zero-point energy: 306.6 kcal/mol
Entropy at 298.15 K (vibrations below 60 cm^-1 counted as 60): 675.9 J/(mol K)
Rotational constants (GHz): 0.388, 0.119, 0.110